## Bond dissociation enthalpies (computed, gas phase, 298.15 K, from a machine-learned potential, ±0.5 kcal/mol)

### Cc1cccc2cc(N(C)C)[nH]c12

| bond | radicals formed | bond dissociation enthalpy (kcal/mol) |
| --- | --- | --- |
| C-H | Cc1cccc2[c]c(N(C)C)[nH]c12 + hydrogen atom, [H] | 119.8 |
| C-H | Cc1cc[c]c2cc(N(C)C)[nH]c12 + hydrogen atom, [H] | 113.1 |
| C-H | Cc1[c]ccc2cc(N(C)C)[nH]c12 + hydrogen atom, [H] | 113.0 |
| C-H | Cc1c[c]cc2cc(N(C)C)[nH]c12 + hydrogen atom, [H] | 112.7 |
| C-C | methyl radical, [CH3] + CN(C)c1cc2ccc[c]c2[nH]1 | 104.5 |
| C-N | Cc1cccc2c[c][nH]c12 + C[N]C | 102.4 |
| C-H | [CH2]N(C)c1cc2cccc(C)c2[nH]1 + hydrogen atom, [H] | 92.9 |
| C-H | [CH2]c1cccc2cc(N(C)C)[nH]c12 + hydrogen atom, [H] | 89.0 |
| N-H | Cc1cccc2c1[N]C(N(C)C)=C2 + hydrogen atom, [H] | 81.1 |
| C-N | C[N]c1cc2cccc(C)c2[nH]1 + methyl radical, [CH3] | 61.6 |

### Cc1cccc2cc(N)[nH]c12

| bond | radicals formed | bond dissociation enthalpy (kcal/mol) |
| --- | --- | --- |
| C-H | Cc1cccc2[c]c(N)[nH]c12 + hydrogen atom, [H] | 120.1 |
| C-H | Cc1cc[c]c2cc(N)[nH]c12 + hydrogen atom, [H] | 113.2 |
| C-H | Cc1[c]ccc2cc(N)[nH]c12 + hydrogen atom, [H] | 113.0 |
| C-H | Cc1c[c]cc2cc(N)[nH]c12 + hydrogen atom, [H] | 112.8 |
| C-N | Cc1cccc2c[c][nH]c12 + amino radical, [NH2] | 109.5 |
| C-C | methyl radical, [CH3] + Nc1cc2ccc[c]c2[nH]1 | 104.5 |
| C-H | [CH2]c1cccc2cc(N)[nH]c12 + hydrogen atom, [H] | 89.0 |
| N-H | Cc1cccc2c1[N]C(N)=C2 + hydrogen atom, [H] | 82.5 |
| N-H | Cc1cccc2cc([NH])[nH]c12 + hydrogen atom, [H] | 79.2 |